Computed positions (Å), relaxed molecules. Atoms in the order of the SMILES, hydrogens last

COCON=O:

{"atoms": ["C", "O", "C", "O", "N", "O", "H", "H", "H", "H", "H"],
 "positions": [[1.553, 0.148, 0.49], [0.234, 0.306, 0.988], [-0.675, -0.532, 0.375], [-0.879, -0.199, -0.995], [-1.919, 0.786, -1.074], [-2.061, 1.151, -2.174], [1.611, 0.425, -0.563], [2.189, 0.803, 1.074], [1.888, -0.886, 0.61], [-1.615, -0.437, 0.911], [-0.325, -1.567, 0.356]]}

Bonds of each atom but hydrogen, with their lengths:
C1: O2 1.419, H7 1.090, H8 1.084, H9 1.094
O2: C1 1.419, C3 1.380
C3: O2 1.380, O4 1.425, H10 1.086, H11 1.093
O4: C3 1.425, N5 1.435
N5: O4 1.435, O6 1.168
O6: N5 1.168

C=C[C@@H](OC(=O)COC(C)=O)C(N)=O:

{"atoms": ["C", "C", "C", "O", "C", "O", "C", "O", "C", "C", "O", "C", "N", "O", "H", "H", "H", "H", "H", "H", "H", "H", "H", "H", "H"],
 "positions": [[2.354, -0.01, 1.608], [2.123, -1.186, 1.031], [0.799, -1.629, 0.493], [-0.122, -0.535, 0.563], [-1.414, -0.854, 0.717], [-1.849, -1.965, 0.842], [-2.314, 0.363, 0.735], [-1.638, 1.601, 0.562], [-1.171, 1.823, -0.68], [-0.414, 3.109, -0.759], [-1.338, 1.049, -1.591], [0.975, -2.152, -0.936], [0.352, -1.47, -1.913], [1.669, -3.134, -1.112], [3.339, 0.236, 1.972], [1.569, 0.722, 1.733], [2.91, -1.917, 0.906], [0.406, -2.466, 1.07], [-2.793, 0.416, 1.708], [-3.069, 0.22, -0.035], [-0.331, 3.417, -1.795], [0.585, 2.938, -0.357], [-0.893, 3.877, -0.16], [-0.196, -0.643, -1.748], [0.459, -1.809, -2.851]]}

Bonds of each atom but hydrogen, with their lengths:
C1: C2 1.330, H15 1.079, H16 1.081
C2: C1 1.330, C3 1.496, H17 1.081
C3: C2 1.496, O4 1.432, C12 1.532, H18 1.090
O4: C3 1.432, C5 1.340
C5: O4 1.340, O6 1.200, C7 1.514
O6: C5 1.200
C7: C5 1.514, O8 1.421, H19 1.086, H20 1.088
O8: C7 1.421, C9 1.345
C9: O8 1.345, C10 1.494, O11 1.207
C10: C9 1.494, H21 1.084, H22 1.090, H23 1.085
O11: C9 1.207
C12: C3 1.532, N13 1.345, O14 1.215
N13: C12 1.345, H24 1.006, H25 1.003
O14: C12 1.215